## Calculated bond dissociation enthalpies of C=CC(=O)CC(C)C (gas phase, 298.15 K, machine-learned potential, ±1.9 kJ/mol)

| bond | radicals formed | bond dissociation enthalpy (kJ/mol) |
| --- | --- | --- |
| C-H | [CH]=CC(=O)CC(C)C + [H] | 462 |
| C-H | C=[C]C(=O)CC(C)C + [H] | 453 |
| C-H | [CH2]C(C)CC(=O)C=C + [H] | 426 |
| C-H | C=CC(=O)C[C](C)C + [H] | 405 |
| C-C | [CH]=C + CC(C)C[C]=O | 397 |
| C-H | C=CC(=O)[CH]C(C)C + [H] | 383 |
| C-C | C=CC(=O)C[CH]C + [CH3] | 370 |
| C-C | C=C[C]=O + [CH2]C(C)C | 351 |
| C-C | [CH2]C(=O)C=C + C[CH]C | 346 |